## Conformers, calculated (gas phase, atoms numbered as in the SMILES, hydrogens last, from a machine-learned potential, ±0.1 kcal/mol)

### C#C[C@H]1C(=O)N[C@@H]1c1ccc(N)cc1

conformer: shape | energy above the lowest (kcal/mol)
1: N6-C7-C8-C9 -33°; C10-C11-N12-H21 -26° | 0.00
2: N6-C7-C8-C9 -34°; C10-C11-N12-H21 157° | 0.05

### C#C[C@H]1C(=O)N[C@@H]1c1ccc(OC)cc1

1: N6-C7-C8-C9 148°; C10-C11-O12-C13 0° | 0.00
2: N6-C7-C8-C9 153°; C10-C11-O12-C13 180° | 0.06

### C#C[C@H]1NC(=O)[C@@H]1C(=C)C

conformer: shape; energy above the lowest (kcal/mol)
1: C5-C7-C8-C9 141°; 0.00
2: C5-C7-C8-C9 9°; 0.04